Calculated conformers (gas phase, atoms numbered as in the SMILES, hydrogens last, machine-learned potential, ±0.4 kJ/mol)

**COc1ccc(-c2ccccc2)nc1**

{"conformer": "1", "shape": "C1-O2-C3-C4 -180°; C5-C6-C7-C8 155°", "relative_energy_kj_per_mol": 0.0}
{"conformer": "2", "shape": "C1-O2-C3-C4 0°; C5-C6-C7-C8 -155°", "relative_energy_kj_per_mol": 0.3}

**COc1ccc(C(C)=O)cn1**

{"conformer": "1", "shape": "C1-O2-C3-C4 179°; C5-C6-C7-C8 -179°", "relative_energy_kj_per_mol": 0.0}
{"conformer": "2", "shape": "C1-O2-C3-C4 -179°; C5-C6-C7-C8 -1°", "relative_energy_kj_per_mol": 3.8}
{"conformer": "3", "shape": "C1-O2-C3-C4 0°; C5-C6-C7-C8 180°", "relative_energy_kj_per_mol": 17.4}
{"conformer": "4", "shape": "C1-O2-C3-C4 1°; C5-C6-C7-C8 0°", "relative_energy_kj_per_mol": 21.5}